Conformers (computed, isolated molecules, atoms numbered as in the SMILES, hydrogens last, from a machine-learned potential, ±0.1 kcal/mol)

COC(=O)[C@H]1CCC=C1c1ccc(N)cc1

conformer	shape	energy above the lowest (kcal/mol)
1	C1-O2-C3-O4 1°; O2-C3-C5-C6 -53°; C8-C9-C10-C11 174°; C12-C13-N14-H28 -156°	0.00
2	C1-O2-C3-O4 1°; O2-C3-C5-C6 -52°; C8-C9-C10-C11 174°; C12-C13-N14-H28 26°	0.00
3	C1-O2-C3-O4 -3°; O2-C3-C5-C6 150°; C8-C9-C10-C11 -162°; C12-C13-N14-H28 -156°	0.28
4	C1-O2-C3-O4 -2°; O2-C3-C5-C6 124°; C8-C9-C10-C11 172°; C12-C13-N14-H28 -155°	0.28

CCc1cccc2c(/C=N/O)c(CN[C@H]3CCCCN3)ccc12

conformer	shape	energy above the lowest (kcal/mol)
1	C1-C2-C3-C4 -100°; C7-C8-C9-N10 -126°; C9-N10-O11-H33 178°; C8-C12-C13-N14 -128°; C12-C13-N14-C15 67°; N14 on C15 equatorial; hydrogen bond N20-H···N10 2.18 Å	0.00
2	C1-C2-C3-C4 -101°; C7-C8-C9-N10 40°; C9-N10-O11-H33 -179°; C8-C12-C13-N14 -73°; C12-C13-N14-C15 177°	0.11
3	C1-C2-C3-C4 99°; C7-C8-C9-N10 53°; C9-N10-O11-H33 -179°; C8-C12-C13-N14 -125°; C12-C13-N14-C15 80°	1.16
4	C1-C2-C3-C4 -101°; C7-C8-C9-N10 35°; C9-N10-O11-H33 -178°; C8-C12-C13-N14 57°; C12-C13-N14-C15 63°	1.95
5	C1-C2-C3-C4 -101°; C7-C8-C9-N10 41°; C9-N10-O11-H33 -178°; C8-C12-C13-N14 -74°; C12-C13-N14-C15 -174°	2.09